Calculated geometry and vibrations (isolated molecules, Å, at the energy minimum)

N/C=C/CB(O)O, C3H8BNO2

15
C3H8BNO2
H 0.08 1.69 0.56
N 1.13 -1.34 2.22
H 2.08 -1.43 1.91
C -0.48 -0.23 -1.07
H -0.82 -1.23 1.46
H -0.24 -0.64 -2.05
C 0.22 -1.09 1.18
H 0.87 -2.12 2.80
O -1.23 1.87 -2.30
H -1.32 2.82 -2.23
B -0.66 1.34 -1.18
O -0.30 2.18 -0.17
H 1.58 -0.51 -0.29
H -1.46 -0.65 -0.80
C 0.53 -0.64 -0.04

Frequencies (harmonic, cm-1): 56, 64, 152, 269, 278, 343, 350, 436, 485, 566, 609, 646, 690, 776, 837, 856, 966, 1013, 1035, 1055, 1112, 1149, 1230, 1256, 1338, 1375, 1384, 1439, 1454, 1655, 1731, 3020, 3077, 3128, 3162, 3551, 3654, 3819, 3854
Zero-point energy: 77.0 kcal/mol
Entropy at 298.15 K (vibrations below 60 cm^-1 counted as 60): 372.8 J/(mol K)
Rotational constants (GHz): 7.033, 1.177, 1.055

N/C=C\CC(F)(F)F, C4H6F3N

14
C4H6F3N
F 0.49 -0.34 2.47
H -1.53 0.59 -0.91
N -1.26 -0.05 -1.63
H -0.37 -1.93 -1.78
H 0.60 1.36 -0.30
H 1.98 0.66 0.54
C 0.18 0.63 1.61
C 0.92 0.52 0.31
H -2.07 -0.44 -2.09
C -0.30 -0.99 -1.26
F -1.16 0.58 1.43
F 0.44 1.79 2.23
C 0.70 -0.78 -0.40
H 1.39 -1.59 -0.22

Frequencies (harmonic, cm-1): 62, 92, 174, 221, 294, 370, 391, 490, 540, 545, 608, 640, 682, 738, 851, 929, 963, 1001, 1103, 1124, 1177, 1216, 1289, 1320, 1326, 1390, 1447, 1486, 1674, 1725, 3058, 3120, 3189, 3222, 3588, 3690
Zero-point energy: 65.4 kcal/mol
Entropy at 298.15 K (vibrations below 60 cm^-1 counted as 60): 371.3 J/(mol K)
Rotational constants (GHz): 3.752, 1.325, 1.211

N/C=C\CC1CC1, C6H11N

18
C6H11N
C 0.29 1.40 0.95
H 0.56 3.05 -0.52
H 0.85 0.52 1.24
C 0.24 -0.98 -0.95
C -0.96 -0.10 -0.81
H 0.14 -3.01 1.56
C 0.65 -1.87 -0.04
H -1.73 -0.62 -0.22
H 0.05 2.08 1.75
C -0.69 1.25 -0.17
N 0.09 -2.06 1.23
H -1.57 1.88 -0.10
H 1.35 1.48 -0.99
C 0.60 1.98 -0.41
H -0.83 -1.67 1.35
H -1.40 0.06 -1.80
H 0.84 -0.90 -1.85
H 1.53 -2.48 -0.22

Frequencies (harmonic, cm-1): 82, 94, 196, 263, 314, 358, 420, 565, 624, 649, 741, 776, 795, 820, 874, 934, 962, 1006, 1040, 1050, 1081, 1084, 1132, 1143, 1189, 1203, 1239, 1270, 1314, 1346, 1401, 1445, 1469, 1504, 1518, 1652, 1722, 3003, 3057, 3145, 3146, 3154, 3178, 3199, 3231, 3243, 3562, 3671
Zero-point energy: 101.3 kcal/mol
Entropy at 298.15 K (vibrations below 60 cm^-1 counted as 60): 356.3 J/(mol K)
Rotational constants (GHz): 4.658, 1.781, 1.610

N/C=C/CCF, C4H8FN

14
C4H8FN
N 1.03 2.13 1.28
C -0.35 -1.27 -1.59
H -1.67 -0.49 -0.10
H -0.38 -0.37 -2.20
C 0.35 -0.06 0.46
H -0.75 -1.91 0.40
H 0.63 -1.73 -1.68
C -0.68 -0.96 -0.14
H 1.36 -0.46 0.58
H 0.66 2.78 1.96
H -0.91 1.60 0.71
C 0.09 1.20 0.82
H 1.90 1.72 1.59
F -1.28 -2.17 -2.11

Frequencies (harmonic, cm-1): 78, 106, 166, 303, 320, 369, 387, 574, 654, 796, 819, 965, 991, 1053, 1080, 1089, 1146, 1222, 1263, 1304, 1317, 1341, 1390, 1428, 1495, 1525, 1656, 1738, 3040, 3055, 3086, 3116, 3138, 3168, 3561, 3666
Zero-point energy: 74.9 kcal/mol
Entropy at 298.15 K (vibrations below 60 cm^-1 counted as 60): 346.9 J/(mol K)
Rotational constants (GHz): 16.485, 1.214, 1.204

N/C=C/CS, C3H7NS

12
C3H7NS
H 1.84 0.21 -0.62
H -0.41 -0.14 1.47
N -1.98 -0.94 -0.58
C 0.06 -0.15 0.49
H 0.69 2.57 -0.02
H -2.21 -1.66 -1.25
S 1.61 2.13 0.83
H -0.17 -0.55 -1.55
C -0.64 -0.56 -0.57
H 2.12 -0.14 1.08
H -2.35 -1.15 0.33
C 1.45 0.36 0.38

Frequencies (harmonic, cm-1): 92, 174, 225, 302, 342, 371, 514, 653, 703, 792, 822, 961, 988, 1048, 1132, 1183, 1261, 1283, 1336, 1382, 1481, 1656, 1732, 2707, 3057, 3110, 3157, 3168, 3562, 3668
Zero-point energy: 61.3 kcal/mol
Entropy at 298.15 K (vibrations below 60 cm^-1 counted as 60): 334.4 J/(mol K)
Rotational constants (GHz): 14.482, 1.512, 1.458

N/C=C\CS, C3H7NS

12
C3H7NS
H -0.33 -0.43 -1.72
H 1.41 -0.66 -1.75
N -1.57 0.23 0.76
S 0.74 1.60 -1.27
H -1.39 0.99 0.12
H -0.47 -1.02 2.03
C 0.54 -0.78 0.20
C -0.47 -0.55 1.05
C 0.60 -0.23 -1.18
H -2.09 0.54 1.57
H 1.35 -1.42 0.53
H 1.68 1.72 -0.34

Frequencies (harmonic, cm-1): 97, 195, 212, 281, 374, 512, 635, 651, 678, 727, 840, 935, 952, 1025, 1104, 1173, 1244, 1289, 1322, 1435, 1486, 1664, 1713, 2707, 3046, 3128, 3186, 3210, 3538, 3667
Zero-point energy: 61.5 kcal/mol
Entropy at 298.15 K (vibrations below 60 cm^-1 counted as 60): 330.6 J/(mol K)
Rotational constants (GHz): 6.966, 2.552, 2.068